**Calculated geometry (gas phase, Å, at the energy minimum)**

CSC/C=C\c1cccc(CN)c1, C11H15NS

Rotational constants (GHz): 0.973, 0.427, 0.363

28
CSC/C=C\c1cccc(CN)c1 C11H15NS
H -0.9145 0.2248 2.9303
C 0.2461 0.5630 1.1535
C 0.1122 -3.1874 0.7354
H -0.3148 3.0770 -2.1098
C -0.9337 2.1783 -2.0799
S 1.7356 -3.3171 -0.0305
H 1.2940 -1.0871 -0.7770
C -2.1048 1.6434 0.0905
H -0.5867 -2.6811 0.0719
H 1.1225 1.0979 -0.7342
C -0.9236 0.6167 1.9215
H 0.1737 -2.6511 1.6803
H -0.2357 -4.2010 0.9190
H -2.9915 1.1706 1.9888
C 1.4625 -0.0366 1.7316
N -0.3405 1.2096 -3.0029
H -0.9262 0.3863 -3.0599
C 2.2830 -0.9137 1.1361
C 2.0952 -1.5451 -0.2032
H -0.2869 1.5987 -3.9347
H 3.0091 -1.4979 -0.7950
C -0.9462 1.6275 -0.6784
H -3.0177 2.0513 -0.3241
H 3.1267 -1.2869 1.7047
C 0.2219 1.0922 -0.1360
H -1.9517 2.4802 -2.3477
H 1.6821 0.2400 2.7570
C -2.0902 1.1473 1.3923

C=C[C@@H]1CCN[C@@H]2SCCCNC[C@@H]12, C11H20N2S

Rotational constants (GHz): 0.865, 0.502, 0.350

34
C=C[C@@H]1CCN[C@@H]2SCCCNC[C@@H]12 C11H20N2S
H -2.5856 2.5698 -1.1206
H -3.2040 1.0297 -2.8441
C 1.9419 1.8876 1.4471
N -1.5022 -1.3785 -1.1249
C -2.0600 1.6168 -1.1212
C -2.8530 0.5802 -1.9114
H 2.8877 1.7894 0.8913
H 2.5823 -3.0033 1.3759
C 1.3429 -0.5382 1.1204
C 0.2498 -0.0871 0.1259
C 0.9327 -1.7806 1.8496
H 2.2612 -0.7484 0.5579
H -0.6555 0.0793 0.7131
S -0.3994 1.9111 -1.7913
H 1.2986 -3.7626 2.4673
H 0.9774 3.1446 0.1473
H -2.8152 -1.3745 -2.7386
H -1.3391 -0.4630 -3.0230
C 1.6311 0.5731 2.1351
H 0.4473 -0.9402 -1.8539
H -1.9414 1.3190 -0.0833
H -0.0107 -1.7195 2.3853
H 2.4612 0.2741 2.7766
H 1.6188 1.0809 -1.0337
C 1.6399 -2.9084 1.9007
C -0.0663 -1.1710 -0.9118
N 0.8317 2.2365 0.5683
H 2.0686 2.6829 2.1807
H 0.7514 0.7068 2.7696
C 0.6729 1.2499 -0.4901
H -1.6652 -2.3683 -1.2189
C -2.1003 -0.6951 -2.2715
H -3.7386 0.3215 -1.3263
H 0.3391 -2.1145 -0.5475

C=C[C@@H]1CCN[C@@H]2SCCCNC[C@H]12, C11H20N2S

Rotational constants (GHz): 0.931, 0.489, 0.369

34
C=C[C@@H]1CCN[C@@H]2SCCCNC[C@H]12 C11H20N2S
C 0.1025 -1.5208 2.5242
C -1.0951 -1.3386 0.3433
H -0.6527 -2.3053 0.0649
C 1.2330 -0.5735 0.6247
H -3.7789 -1.1471 1.1643
C 2.0267 1.9010 -2.0993
N 1.0219 -0.4838 2.0606
S 2.6672 0.4973 0.2673
C -0.0734 -0.2641 -0.1064
C -0.6166 1.1577 0.0934
H 1.5344 -1.5906 0.3261
C -2.3813 -1.2256 -0.4205
H -1.7007 -0.4033 2.1953
H -1.9168 -2.1505 2.1644
H 2.1198 -0.2716 -1.9361
H -0.0328 1.3016 -2.3362
H 0.0128 -1.4368 3.6063
H 2.2237 1.9267 -3.1749
C -3.6063 -1.1488 0.0974
N 0.1501 2.2556 -0.4773
C 0.5325 2.1184 -1.8797
H -0.7125 1.3581 1.1591
H 3.6681 0.5388 -1.8569
H 1.9088 -0.5718 2.5408
H 0.9761 2.4017 0.0831
C 2.6268 0.6116 -1.5457
C -1.2529 -1.3399 1.8599
H 0.2466 3.0224 -2.4244
H 0.4785 -2.5298 2.2947
H 2.5670 2.7473 -1.6664
H -1.6237 1.1884 -0.3276
H -4.4743 -1.0821 -0.5422
H -2.2732 -1.2144 -1.5016
H 0.0948 -0.4283 -1.1745

C=C[C@@H]1CCN[C@H]2SCCCNC[C@@H]12, C11H20N2S

Rotational constants (GHz): 0.900, 0.501, 0.380

34
C=C[C@@H]1CCN[C@H]2SCCCNC[C@@H]12 C11H20N2S
H 0.3508 0.2594 3.8736
H 3.1602 1.8117 -1.5169
S 0.6357 0.8855 1.6641
C -1.1452 -1.7335 2.2225
C 0.8413 -0.2609 3.0496
N -1.1145 -1.9555 0.7711
H 0.3067 -1.0525 -1.4736
C 0.2358 -1.6549 2.8799
H -0.5542 1.7779 -0.7646
H -1.7649 0.0365 0.4582
H -3.0823 1.5252 -3.4383
H -1.0846 0.1518 -3.3174
H 1.9777 2.3282 -0.3267
H -1.8168 -2.6402 0.5448
H 1.3884 0.7862 -2.8970
C -1.3074 -0.7901 -0.0949
H 0.9684 2.4645 -2.5749
H -1.6640 -2.5876 2.6587
H -2.5899 2.4053 -1.8891
C 1.1369 -0.1738 0.2633
H -1.7287 -0.8395 2.4739
C -0.2241 1.0259 -1.4916
H 1.8989 -0.3423 3.2986
H 1.3245 -1.1585 0.6819
H 0.1758 -2.0890 3.8814
C -1.2726 0.9022 -2.5533
N 2.3842 0.3030 -0.3193
C -0.0138 -0.2971 -0.7428
H -2.0004 -1.0608 -0.8922
H 0.9093 -2.2987 2.3141
H 2.7330 -0.4134 -0.9472
C 1.1021 1.4875 -2.1057
C 2.2074 1.5492 -1.0583
C -2.3736 1.6482 -2.6320